# Enthalpies of homolysis (computed, isolated molecules, 298.15 K, some bonds left out, ±0.6 kcal/mol)

## O=C1OC(CO)CC1Cl

bond: radicals formed | enthalpy of homolysis (kcal/mol)
- C-C: O=C1O[CH]CC1Cl + [CH2]O | 88.9
- C-O: [CH2]C1CC(Cl)C(=O)O1 + hydroxyl radical, [OH] | 96.4
- C-Cl: O=C1[CH]CC(CO)O1 + chlorine atom, [Cl] | 75.7
- C-H: O=C1O[C](CO)CC1Cl + hydrogen atom, [H] | 98.3
- C-H: O=C1OC([CH]O)CC1Cl + hydrogen atom, [H] | 96.4
- O-H: [O]CC1CC(Cl)C(=O)O1 + hydrogen atom, [H] | 107.6
- C-H: O=C1OC(CO)[CH]C1Cl + hydrogen atom, [H] | 100.5
- C-H: O=C1OC(CO)C[C]1Cl + hydrogen atom, [H] | 90.6

## C=Cc1cccc(C(=O)OCC)c1

- C-C: vinyl radical, [CH]=C + CCOC(=O)c1c[c]ccc1 | 116.1
- C-C: C=Cc1c[c]ccc1 + CCO[C]=O | 107.4
- C-O: C=Cc1cccc([C]=O)c1 + CC[O] | 100.7
- C-O: C=Cc1cccc(C([O])=O)c1 + ethyl radical, [CH2]C | 89.6
- C-C: [CH2]OC(=O)c1cccc(C=C)c1 + methyl radical, [CH3] | 90.1
- C-H: [CH]=Cc1cccc(C(=O)OCC)c1 + hydrogen atom, [H] | 110.9
- C-H: C=[C]c1cccc(C(=O)OCC)c1 + hydrogen atom, [H] | 103.7
- C-H: C=Cc1[c]ccc(C(=O)OCC)c1 + hydrogen atom, [H] | 112.3
- C-H: C=Cc1c[c]cc(C(=O)OCC)c1 + hydrogen atom, [H] | 112.8
- C-H: C=Cc1cc[c]c(C(=O)OCC)c1 + hydrogen atom, [H] | 114.0
- C-H: C=Cc1cccc(C(=O)O[CH]C)c1 + hydrogen atom, [H] | 97.6
- C-H: [CH2]COC(=O)c1cccc(C=C)c1 + hydrogen atom, [H] | 102.8
- C-H: C=Cc1[c]c(C(=O)OCC)ccc1 + hydrogen atom, [H] | 113.1

## O=C(Cc1ccco1)c1ccc(C(F)(F)F)cc1

- C-C: O=[C]c1ccc(C(F)(F)F)cc1 + [CH2]c1ccco1 | 68.6
- C-C: [CH2]C(=O)c1ccc(C(F)(F)F)cc1 + [c]1ccco1 | 105.6
- C-C: O=[C]Cc1ccco1 + FC(F)(F)c1cc[c]cc1 | 98.4
- C-C: O=C(Cc1ccco1)c1cc[c]cc1 + F[C](F)F | 109.8
- C-F: O=C(Cc1ccco1)c1ccc([C](F)F)cc1 + fluorine atom, [F] | 116.9
- C-H: O=C([CH]c1ccco1)c1ccc(C(F)(F)F)cc1 + hydrogen atom, [H] | 78.2
- C-H: O=C(Cc1[c]cco1)c1ccc(C(F)(F)F)cc1 + hydrogen atom, [H] | 120.3
- C-H: O=C(Cc1c[c]co1)c1ccc(C(F)(F)F)cc1 + hydrogen atom, [H] | 120.0
- C-H: O=C(Cc1cc[c]o1)c1ccc(C(F)(F)F)cc1 + hydrogen atom, [H] | 120.2
- C-H: O=C(Cc1ccco1)c1[c]cc(C(F)(F)F)cc1 + hydrogen atom, [H] | 112.7
- C-H: O=C(Cc1ccco1)c1c[c]c(C(F)(F)F)cc1 + hydrogen atom, [H] | 114.2

## CC(=O)Nc1cccc(C=O)c1[N+](=O)[O-]

- C-C: methyl radical, [CH3] + O=[C]Nc1cccc(C=O)c1[N+](=O)[O-] | 89.7
- C-N: acetyl radical, C[C]=O + [NH]c1cccc(C=O)c1[N+](=O)[O-] | 86.4
- C-N: CC([NH])=O + O=Cc1ccc[c]c1[N+](=O)[O-] | 112.4
- C-C: CC(=O)Nc1ccc[c]c1[N+](=O)[O-] + formyl radical, [CH]=O | 94.6
- C-H: [CH2]C(=O)Nc1cccc(C=O)c1[N+](=O)[O-] + hydrogen atom, [H] | 98.0
- N-H: CC(=O)[N]c1cccc(C=O)c1[N+](=O)[O-] + hydrogen atom, [H] | 100.9
- C-H: CC(=O)Nc1[c]ccc(C=O)c1[N+](=O)[O-] + hydrogen atom, [H] | 112.9
- C-H: CC(=O)Nc1c[c]cc(C=O)c1[N+](=O)[O-] + hydrogen atom, [H] | 113.2
- C-H: CC(=O)Nc1cc[c]c(C=O)c1[N+](=O)[O-] + hydrogen atom, [H] | 115.9
- C-N: CC(=O)Nc1[c]c(C=O)ccc1 + O=[N+][O-] | 68.4